Proton affinities, calculated (isolated molecules, 298.15 K, from a machine-learned potential, ±1.9 kJ/mol)

C=CCOC(Cl)C=C:

ion formed: atom | proton affinity (kJ/mol)
C=CC[OH+]C(Cl)C=C: O | 790.7

C1Cc2nonc2N1:

C1Cc2no[nH+]c2N1: N | 863.0
C1Cc2[nH+]onc2N1: N | 831.5
C1Cc2nonc2[NH2+]1: N | 814.5